## Conformers of FCCOCC(F)(F)F, calculated (gas phase, atoms numbered as in the SMILES, hydrogens last, ±0.1 kcal/mol)

conformer: shape, energy above the lowest (kcal/mol)
1: F1-C2-C3-O4 -69°; C2-C3-O4-C5 90°; C3-O4-C5-C6 95°; O4-C5-C6-F7 -61°, 0.00
2: F1-C2-C3-O4 -72°; C2-C3-O4-C5 77°; C3-O4-C5-C6 164°; O4-C5-C6-F7 -62°, 0.23
3: F1-C2-C3-O4 -73°; C2-C3-O4-C5 175°; C3-O4-C5-C6 176°; O4-C5-C6-F7 180°, 0.69
4: F1-C2-C3-O4 72°; C2-C3-O4-C5 175°; C3-O4-C5-C6 88°; O4-C5-C6-F7 56°, 0.84
5: F1-C2-C3-O4 77°; C2-C3-O4-C5 -73°; C3-O4-C5-C6 123°; O4-C5-C6-F7 60°, 1.10